Computed positions (Å) and forces (eV/Å, ±0.009), a distorted molecule. Atoms in the order of the SMILES, hydrogens last

# O=[N+]([O-])c1ccc([C@@H]2O[C@@H]2CCl)cc1

Energy above the relaxed shape: 0.350 eV

atom  x (Å)   y (Å)   z (Å)   Fx (eV/Å)  Fy (eV/Å)  Fz (eV/Å)
O1    -1.696  3.616   -2.172  -0.248     -1.071     0.673
N2    -2.206  2.589   -1.699  0.798      -0.145     -0.576
O3    -3.405  2.384   -1.626  0.055      0.087      0.166
C4    -1.287  1.452   -1.255  0.335      2.224      -0.707
C5    0.110   1.665   -1.391  -2.216     -1.354     0.588
C6    0.922   0.649   -0.985  -1.730     -1.616     0.694
C7    0.362   -0.554  -0.430  0.292      2.151      -0.806
C8    1.297   -1.589  -0.012  0.135      -1.428     1.127
O9    0.707   -2.728  0.686   0.916      0.545      -0.051
C10   1.632   -1.881  1.409   -1.341     0.666      -0.302
C11   0.971   -1.061  2.504   0.861      -0.732     -0.515
Cl12  1.973   0.333   2.900   0.299      0.331      0.068
C13   -1.015  -0.658  -0.319  0.171      -2.474     1.005
C14   -1.868  0.330   -0.738  -0.967     0.638      -0.126
H15   0.469   2.549   -1.798  0.504      1.416      -0.621
H16   1.949   0.740   -1.093  1.803      0.092      -0.086
H17   2.064   -1.868  -0.721  -0.019     -0.042     -0.188
H18   2.591   -2.313  1.657   0.057      -0.099     -0.094
H19   0.879   -1.659  3.385   -0.077     -0.283     0.570
H20   0.012   -0.706  2.214   -0.675     0.219      -0.347
H21   -1.418  -1.606  0.115   0.347      0.962      -0.436
H22   -2.962  0.276   -0.660  0.702      -0.083     -0.039